Calculated geometry and vibrations (isolated molecules, Å, at the energy minimum)

N#C[C@@H]1C[C@@H](CF)N[C@H]1Br, C6H8BrFN2:

18
N#C[C@@H]1C[C@@H](CF)N[C@H]1Br
N 0.9081 1.8709 2.8958
C 0.2018 1.3167 2.1672
C -0.6881 0.6029 1.2457
C -0.1113 -0.7715 0.8546
C 0.7895 -0.4796 -0.3586
C 0.5367 -1.4542 -1.4856
F 1.3306 -1.0989 -2.5682
N 0.4498 0.8955 -0.7180
C -0.7128 1.3238 -0.1015
Br -2.4590 0.7394 -1.0272
H -1.6756 0.5339 1.6918
H 0.4267 -1.2389 1.6733
H -0.9390 -1.4172 0.5638
H 1.8468 -0.5216 -0.0942
H -0.5033 -1.4176 -1.8074
H 0.8053 -2.4684 -1.1892
H 0.6356 1.1872 -1.6637
H -0.8418 2.3977 -0.0787

Harmonic vibrations (cm^-1): 52, 86, 120, 141, 162, 219, 262, 281, 365, 419, 472, 533, 582, 644, 726, 811, 844, 876, 935, 975, 1011, 1060, 1081, 1114, 1139, 1143, 1227, 1233, 1259, 1280, 1306, 1326, 1338, 1371, 1412, 1432, 1473, 1498, 1513, 2292, 3059, 3064, 3079, 3126, 3132, 3149, 3177, 3615
Zero-point energy: 367 kJ/mol
Entropy at 298.15 K (vibrations below 60 cm^-1 counted as 60): 421.1 J/(mol K)
Rotational constants (GHz): 0.931, 0.836, 0.500

N#C[C@@H]1C[C@H](CF)N[C@H]1Br, C6H8BrFN2:

18
N#C[C@@H]1C[C@H](CF)N[C@H]1Br
N 1.9551 2.5796 0.2188
C 1.7484 1.4653 -0.0110
C 1.4760 0.0570 -0.3131
C 0.1925 -0.1058 -1.1576
C -0.9257 -0.3898 -0.1341
C -2.0137 0.6522 -0.1607
F -2.9589 0.3407 0.8054
N -0.2329 -0.3659 1.1517
C 1.1111 -0.6796 0.9752
Br 1.4620 -2.6591 0.6245
H 2.3496 -0.3722 -0.7945
H -0.0064 0.7867 -1.7473
H 0.3111 -0.9465 -1.8342
H -1.3685 -1.3715 -0.3220
H -1.6072 1.6370 0.0696
H -2.5153 0.6670 -1.1285
H -0.7099 -0.8126 1.9185
H 1.7326 -0.4824 1.8392

Harmonic vibrations (cm^-1): 28, 91, 116, 146, 154, 212, 263, 277, 392, 411, 478, 530, 639, 666, 752, 795, 822, 889, 954, 992, 1004, 1060, 1077, 1116, 1141, 1152, 1226, 1232, 1246, 1279, 1313, 1326, 1345, 1360, 1409, 1441, 1464, 1499, 1510, 2292, 3037, 3056, 3088, 3120, 3129, 3147, 3173, 3605
Zero-point energy: 368 kJ/mol
Entropy at 298.15 K (vibrations below 60 cm^-1 counted as 60): 420.9 J/(mol K)
Rotational constants (GHz): 1.152, 0.644, 0.466

C=CCc1cccc(/C=C/CCl)c1, C12H13Cl:

26
C=CCc1cccc(/C=C/CCl)c1
C 1.8410 0.5327 3.0408
C 2.8091 -0.1116 2.3921
C 2.6285 -0.9674 1.1661
C 1.2150 -1.0359 0.6619
C 0.3490 -2.0350 1.0956
C -0.9673 -2.0729 0.6410
C -1.4329 -1.1128 -0.2436
C -0.5839 -0.0924 -0.6868
C -1.0164 0.9540 -1.6192
C -2.2685 1.1929 -2.0245
C -2.6027 2.2904 -2.9664
Cl -3.2862 1.6285 -4.4948
C 0.7340 -0.0758 -0.2262
H 2.0632 1.1222 3.9183
H 0.8110 0.4868 2.7149
H 3.8280 -0.0371 2.7566
H 3.2821 -0.5874 0.3767
H 2.9857 -1.9756 1.3914
H 0.7054 -2.7882 1.7864
H -1.6283 -2.8609 0.9736
H -2.4515 -1.1664 -0.6008
H -0.2260 1.5956 -1.9968
H -3.0970 0.5878 -1.6782
H -3.3677 2.9533 -2.5722
H -1.7240 2.8668 -3.2392
H 1.4004 0.7086 -0.5668

Harmonic vibrations (cm^-1): 17, 27, 65, 86, 108, 119, 146, 240, 260, 292, 318, 365, 435, 449, 475, 549, 562, 627, 654, 711, 726, 770, 815, 847, 889, 918, 922, 935, 938, 949, 978, 988, 996, 1017, 1024, 1080, 1106, 1113, 1182, 1189, 1196, 1208, 1266, 1281, 1320, 1325, 1330, 1350, 1357, 1371, 1451, 1468, 1484, 1493, 1530, 1635, 1652, 1691, 1705, 3026, 3062, 3089, 3139, 3144, 3151, 3155, 3159, 3175, 3177, 3189, 3204, 3241
Zero-point energy: 562 kJ/mol
Entropy at 298.15 K (vibrations below 60 cm^-1 counted as 60): 480.6 J/(mol K)
Rotational constants (GHz): 1.741, 0.244, 0.229

CO[C@@]1(C)C[C@@](C(=O)O)([Si](C)(C)C)CN[C@H]1Cl, C11H22ClNO3Si:

39
CO[C@@]1(C)C[C@@](C(=O)O)([Si](C)(C)C)CN[C@H]1Cl
C -1.0622 4.0934 -0.6282
O -0.5489 2.8208 -0.9636
C -0.8713 1.7470 -0.0964
C -2.3789 1.5079 -0.0689
C -0.1015 0.5687 -0.6959
C -0.0387 -0.6800 0.2020
C -1.3191 -1.4588 0.1224
O -1.9833 -1.6005 -0.8773
O -1.6468 -2.0878 1.2743
Si 1.3031 -1.8517 -0.5397
C 1.0224 -1.9823 -2.3752
C 1.1548 -3.5306 0.2624
C 2.9848 -1.1215 -0.1863
C 0.3497 -0.2855 1.6264
N -0.4986 0.8048 2.1042
C -0.4046 1.9939 1.3492
Cl 1.3095 2.7048 1.3379
H -2.1533 4.1149 -0.6356
H -0.6961 4.7724 -1.3926
H -0.6958 4.4380 0.3414
H -2.7299 1.3159 -1.0809
H -2.9017 2.3763 0.3310
H -2.6327 0.6614 0.5619
H -0.5536 0.3175 -1.6539
H 0.9086 0.9348 -0.8895
H -2.4403 -2.5992 1.0711
H -0.0068 -2.2684 -2.5923
H 1.6864 -2.7372 -2.8000
H 1.2254 -1.0375 -2.8799
H 1.9596 -4.1822 -0.0819
H 1.2195 -3.4648 1.3491
H 0.2078 -4.0102 0.0124
H 3.2565 -1.2104 0.8657
H 3.0395 -0.0670 -0.4596
H 3.7384 -1.6550 -0.7689
H 1.3997 0.0229 1.6370
H 0.2301 -1.1249 2.3063
H -0.3434 0.9842 3.0857
H -0.9883 2.7758 1.8262

Harmonic vibrations (cm^-1): 36, 56, 65, 90, 98, 125, 132, 146, 159, 167, 171, 178, 184, 192, 202, 210, 224, 248, 255, 274, 312, 316, 334, 366, 368, 390, 407, 493, 518, 553, 568, 593, 595, 638, 687, 702, 706, 709, 714, 739, 756, 772, 787, 806, 865, 869, 871, 905, 921, 956, 968, 982, 1014, 1070, 1105, 1132, 1162, 1177, 1183, 1205, 1211, 1224, 1250, 1283, 1292, 1292, 1299, 1306, 1333, 1341, 1377, 1386, 1407, 1429, 1456, 1457, 1462, 1468, 1470, 1475, 1477, 1478, 1490, 1506, 1508, 1510, 1515, 1526, 1776, 3019, 3025, 3028, 3029, 3030, 3053, 3056, 3084, 3108, 3110, 3112, 3116, 3118, 3120, 3122, 3124, 3125, 3129, 3140, 3159, 3558, 3767
Zero-point energy: 859 kJ/mol
Entropy at 298.15 K (vibrations below 60 cm^-1 counted as 60): 614.5 J/(mol K)
Rotational constants (GHz): 0.575, 0.299, 0.269

CO[C@@]1(C)C[C@](C(=O)O)([Si](C)(C)C)CN[C@H]1Cl, C11H22ClNO3Si:

39
CO[C@@]1(C)C[C@](C(=O)O)([Si](C)(C)C)CN[C@H]1Cl
C -1.3679 0.7534 -3.0002
O -1.7313 -0.0808 -1.9161
C -0.8021 -1.0971 -1.5668
C -0.2501 -1.8493 -2.7657
C 0.3558 -0.4937 -0.7465
C -0.1266 0.1919 0.5422
C -0.8037 1.4867 0.1940
O -0.3565 2.3203 -0.5594
O -1.9481 1.7028 0.8800
Si 1.3928 0.6930 1.6076
C 2.6812 1.4789 0.5159
C 2.0878 -0.8472 2.4062
C 0.8261 1.8923 2.9197
C -1.0313 -0.7782 1.3216
N -2.1152 -1.3574 0.5331
C -1.5817 -2.0247 -0.6241
Cl -2.9190 -2.8419 -1.4831
H -0.3948 1.2222 -2.8467
H -2.1198 1.5358 -3.0426
H -1.3718 0.2039 -3.9424
H 0.4514 -1.2313 -3.3253
H 0.2838 -2.7365 -2.4243
H -1.0543 -2.1673 -3.4250
H 1.0529 -1.3001 -0.4976
H 0.8999 0.2163 -1.3701
H -2.2577 2.5747 0.6031
H 3.1089 0.7589 -0.1830
H 3.4962 1.8747 1.1243
H 2.2502 2.2983 -0.0591
H 1.4130 -1.2646 3.1537
H 3.0254 -0.6013 2.9080
H 2.3050 -1.6255 1.6730
H 0.4504 2.8149 2.4752
H 1.6569 2.1545 3.5767
H 0.0331 1.4685 3.5370
H -1.4660 -0.2948 2.1937
H -0.4199 -1.6103 1.6789
H -2.7417 -0.6232 0.2207
H -0.9113 -2.8169 -0.2869

Harmonic vibrations (cm^-1): 39, 58, 80, 92, 119, 128, 144, 158, 167, 172, 178, 180, 187, 195, 207, 218, 233, 251, 257, 269, 288, 301, 320, 348, 356, 384, 446, 473, 498, 568, 595, 597, 608, 639, 685, 701, 705, 719, 730, 753, 769, 779, 808, 854, 866, 867, 871, 919, 928, 943, 957, 966, 1064, 1084, 1120, 1128, 1156, 1165, 1182, 1188, 1210, 1223, 1237, 1276, 1288, 1291, 1297, 1313, 1323, 1344, 1372, 1382, 1396, 1410, 1456, 1458, 1463, 1466, 1471, 1472, 1479, 1484, 1490, 1493, 1497, 1506, 1509, 1516, 1773, 3026, 3028, 3028, 3029, 3029, 3043, 3043, 3066, 3093, 3099, 3106, 3109, 3111, 3114, 3116, 3117, 3118, 3125, 3142, 3144, 3511, 3767
Zero-point energy: 858 kJ/mol
Entropy at 298.15 K (vibrations below 60 cm^-1 counted as 60): 608.2 J/(mol K)
Rotational constants (GHz): 0.631, 0.278, 0.261

NC(=O)CNC(=O)OCCc1ccccc1, C11H14N2O3:

30
NC(=O)CNC(=O)OCCc1ccccc1
N -3.5559 0.8934 2.7661
C -3.6217 -0.2691 3.4538
O -4.6327 -0.6914 3.9829
C -2.2990 -1.0286 3.5284
N -1.8629 -1.5441 2.2478
C -1.2247 -0.7630 1.3516
O -0.9405 0.4073 1.5356
O -0.9430 -1.4500 0.2323
C -0.2404 -0.7077 -0.7777
C 1.2532 -0.6703 -0.4993
C 1.9569 0.1154 -1.5710
C 2.5775 -0.5244 -2.6422
C 3.1857 0.2118 -3.6543
C 3.1754 1.6008 -3.6073
C 2.5573 2.2495 -2.5426
C 1.9526 1.5106 -1.5329
H -4.4048 1.4080 2.6215
H -2.7030 1.1611 2.3009
H -2.4419 -1.8607 4.2098
H -1.5200 -0.3732 3.9156
H -2.1554 -2.4561 1.9480
H -0.6462 0.3002 -0.8306
H -0.4502 -1.2337 -1.7055
H 1.6345 -1.6909 -0.4608
H 1.4131 -0.2088 0.4750
H 2.5930 -1.6063 -2.6790
H 3.6697 -0.2992 -4.4745
H 3.6491 2.1742 -4.3913
H 2.5488 3.3294 -2.4976
H 1.4753 2.0159 -0.7025

Harmonic vibrations (cm^-1): 24, 26, 32, 45, 63, 83, 103, 154, 218, 258, 281, 305, 335, 359, 398, 411, 426, 448, 503, 512, 549, 613, 629, 665, 694, 713, 758, 766, 792, 799, 838, 862, 890, 911, 930, 989, 1007, 1018, 1022, 1037, 1050, 1055, 1077, 1114, 1145, 1173, 1179, 1199, 1232, 1250, 1262, 1310, 1324, 1332, 1343, 1361, 1365, 1412, 1421, 1474, 1488, 1492, 1505, 1534, 1567, 1633, 1633, 1655, 1756, 1771, 3056, 3079, 3084, 3107, 3147, 3159, 3170, 3170, 3186, 3196, 3208, 3546, 3663, 3711
Zero-point energy: 646 kJ/mol
Entropy at 298.15 K (vibrations below 60 cm^-1 counted as 60): 528.3 J/(mol K)
Rotational constants (GHz): 1.848, 0.174, 0.165